Isomers, computed (isolated molecules, 298.15 K)

**C5H6BN3O2 (±0.02 eV)**

isomer: enthalpy above the lowest of these (eV)
N#CCc1cc(B(O)O)n[nH]1: 0.000
OB(O)C#CCc1cn[nH]n1: 1.748

**C8H9BO4 (±0.02 eV)**

O=C(O)[C@H](B(O)O)c1ccccc1: 0.000
O=C(CB(O)O)Oc1ccccc1: 0.362
O=C(/C=C/c1ccco1)CB(O)O: 1.618
O=C[C@H](/C=C\c1ccco1)B(O)O: 2.017
OB(O)[C@H]1O[C@H]1Oc1ccccc1: 2.152

**C6H4N6O3 (±0.03 eV)**

O=C(Oc1ccnnc1)n1nnc(O)n1: 0.000
C#C[C@H](O)C(c1nnon1)c1nnon1: 4.403

**C2H4ClNO (±0.007 eV)**

C/C(Cl)=N/O: 0.000
C/C(Cl)=N\O: 0.109

**C12H18N4 (±0.011 eV)**

c1nnc2c(n1)C[C@H]1CCNCC[C@H]1CC2: 0.000
c1nnc2c(n1)C[C@H]1CCNCC[C@@H]1CC2: 0.024

**C6H10F3NO (±0.009 eV)**

CCN(C)/C=C/OC(F)(F)F: 0.000
CCN(C)/C=C\OC(F)(F)F: 0.043

**C9H11NO4 (±0.01 eV)**

O=C(CCCO)O/N=C\c1ccco1: 0.000
O=C(CCCO)O/N=C/c1ccco1: 0.044

**C9H9BN4O4 (±0.03 eV)**

OCc1ncc2ncnc(B(O)O)c2c1/C=N/O: 0.000
O/N=C\c1c(NO)c(B(O)O)cc2ncncc12: 1.152